**Deprotonation enthalpies of C=CCC(=O)C=CCC, computed (isolated molecules, 298.15 K, ±0.5 kcal/mol)**

ion formed: atom; deprotonation enthalpy (kcal/mol)
- C=C[CH-]C(=O)C=CCC: C; 349.5